**Geometry (calculated, gas phase, Å, at the energy minimum)**

33
C14H17NO
C 2.052 -3.540 0.619
H 2.332 -3.467 1.670
C 0.193 0.339 1.795
H -3.635 3.307 -0.189
H 1.856 -1.086 1.547
O 0.793 1.447 1.131
H -1.293 -3.957 -0.223
C -2.726 0.711 -1.901
H 2.302 -4.537 0.264
C -1.647 2.500 -0.172
C 0.068 -1.960 0.846
H -3.182 0.009 -2.588
C -0.823 1.497 -0.676
C 0.790 -0.971 1.389
C 0.591 -3.261 0.434
H -0.789 -0.223 -1.969
C -0.240 -4.170 -0.098
H 1.040 0.481 -0.675
H 2.601 4.272 -0.660
C 1.399 2.566 -0.866
C 2.081 3.466 -0.163
H -1.254 3.235 0.518
H 0.365 0.531 2.853
H -0.995 -1.800 0.689
H -0.887 0.326 1.619
C -2.975 2.537 -0.569
C 0.636 1.419 -0.273
C -1.383 0.583 -1.558
H 0.117 -5.140 -0.414
H 2.659 -2.818 0.072
N -3.525 1.664 -1.421
H 1.352 2.631 -1.947
H 2.130 3.409 0.914
SMILES: C=C[C@@H](OC/C=C/C(=C)C)c1ccncc1

33
C14H17NO
H -1.819 -0.401 0.412
C 1.100 2.783 1.894
C -2.525 -1.750 -1.068
C 0.862 0.067 -3.186
C -0.616 -0.190 -1.322
C -0.621 1.193 -1.221
H 1.121 -0.848 0.394
H 0.246 2.934 1.231
C 0.486 -1.482 1.015
H 0.183 -1.838 -2.452
H -0.164 0.927 3.451
H 0.137 3.022 -2.064
C 1.423 1.322 2.023
H 0.830 3.202 2.865
H 1.946 3.341 1.500
C 0.125 1.941 -2.127
C -1.398 -1.060 -0.358
C -2.692 -3.069 -1.113
H -3.219 -1.088 -1.572
H -0.838 -1.215 2.733
N 0.863 1.403 -3.099
C -0.033 -0.724 2.196
H -3.525 -3.499 -1.649
H -1.191 1.687 -0.444
H 1.074 -2.342 1.336
H 3.372 1.468 1.230
H 1.465 -0.354 -3.980
C 2.613 0.829 1.660
C 0.147 -0.764 -2.336
H -2.003 -3.733 -0.615
H 2.862 -0.212 1.811
O -0.575 -2.038 0.244
C 0.364 0.487 2.611
SMILES: C=C[C@@H](OC/C=C\C(=C)C)c1ccncc1

28
C13H12O3
H 0.850 -1.828 -0.644
C 1.184 -0.926 -1.141
H 2.048 2.272 -0.465
C -0.248 0.678 1.429
C -2.251 -2.143 0.531
H -3.643 -1.532 -1.019
C -2.850 -1.291 -0.334
H 2.363 2.291 -2.912
C -2.211 -0.022 -0.146
H -1.698 1.248 4.218
O 0.385 0.468 3.757
H -0.422 1.680 1.029
H -2.390 -3.183 0.760
C 1.427 0.221 -0.386
H 1.337 -0.765 1.516
C -1.277 -0.206 0.817
C 1.183 0.228 1.097
H 1.173 -1.818 -3.091
O -1.285 -1.501 1.244
H 1.881 0.898 1.597
H -2.412 0.900 -0.662
C 1.850 1.377 -1.041
C -0.438 0.765 2.933
H 1.926 0.245 -4.235
C 1.785 0.239 -3.164
C 2.029 1.388 -2.420
C 1.363 -0.920 -2.520
O -1.658 1.236 3.253
SMILES: O=C(O)[C@@H](Cc1ccccc1)c1ccco1

34
C15H15NO3
H -1.255 0.517 -3.348
H 0.644 -3.009 0.302
H 0.544 1.239 6.060
C -0.283 -1.923 -1.315
O 1.832 -1.057 1.539
C -2.740 -0.734 -4.924
C 0.081 0.461 -1.285
H 2.887 0.591 5.573
H -0.722 -2.790 -1.778
O -2.083 -2.518 -3.482
O -0.168 1.639 -1.927
C -1.993 -1.338 -3.759
N -1.240 -0.443 -3.050
C 1.027 -0.918 0.426
H 1.287 1.205 0.341
C 0.796 0.774 5.118
C -0.493 -0.676 -1.887
C -0.191 0.531 4.171
C 0.840 0.346 -0.135
H -1.217 0.802 4.377
H 3.452 -0.477 3.402
C 1.440 -0.423 2.693
C 0.374 2.812 -1.347
C 2.438 -0.187 3.633
C 2.111 0.409 4.843
H -2.372 0.249 -5.208
H 1.462 2.760 -1.304
C 0.120 -0.069 2.954
H -0.650 -0.267 2.223
H -0.023 2.969 -0.343
H -3.792 -0.653 -4.653
H 0.074 3.632 -1.991
H -2.664 -1.411 -5.770
C 0.478 -2.043 -0.150
SMILES: COc1cc(Oc2ccccc2)ccc1NC(C)=O

13
C4H6O3
H 0.635 0.780 -1.066
C 0.148 -1.271 -0.818
O 0.301 1.813 1.333
H 0.118 -0.245 1.797
C 0.734 0.012 -0.299
C -1.023 1.416 0.953
H -1.360 1.812 0.003
O 0.748 -1.665 -1.959
H 1.804 -0.139 -0.147
H -1.748 1.417 1.755
O -0.742 -1.894 -0.301
H 0.318 -2.489 -2.221
C 0.070 0.452 0.971
SMILES: O=C(O)C[C@@H]1CO1

21
C8H10N2O
N -1.148 -1.261 2.836
N 0.427 -0.257 -2.611
C 0.777 0.358 -1.547
H 2.335 -0.137 -0.181
H -0.145 0.151 3.940
O -0.961 -0.159 -2.847
C -0.156 1.112 -0.638
H -1.061 1.372 -1.181
C -0.104 0.670 1.855
C 2.224 0.290 -1.179
C -0.504 0.292 0.579
H -2.094 -2.537 1.532
H -1.563 -1.233 -0.512
H 2.769 -0.319 -1.892
C -1.525 -1.618 1.604
H 0.337 2.032 -0.323
H -1.046 -0.606 -3.691
C -1.232 -0.890 0.460
H 2.654 1.292 -1.157
C -0.448 -0.130 2.940
H 0.465 1.577 2.011
SMILES: C/C(Cc1ccncc1)=N/O